# Proton affinities of CC(C)C1CCC(C(=O)O)C1, calculated (isolated molecules, 298.15 K, ±2 kJ/mol)

ion formed                atom  proton affinity (kJ/mol)
CC(C)C1CCC(C(O)=[OH+])C1  O     827.9